Bonds broken and formed, computed (isolated molecules, 298.15 K, bond dissociation enthalpies in kJ/mol, ±1.9 kJ/mol)

CCN=CCSC + [H][H] → C + CCN=CCS
Broken: C-S in CCN=CCSC 314, H-H in [H][H] 435
Formed: C-H in C 438, S-H in CCN=CCS 367
ΔH = 749 - 805 = -56 kJ/mol

CC(CO)CCl + CCl → CC(O)C(C)CCl + Cl
Broken: C-H in CC(CO)CCl 398, C-Cl in CCl 350
Formed: C-C in CC(O)C(C)CCl 362, H-Cl in Cl 431
ΔH = 748 - 793 = -45 kJ/mol